Conformers, calculated (isolated molecules, atoms numbered as in the SMILES, hydrogens last, ±0.4 kJ/mol)

CN[C@@H]1CS[C@@H]2CN(C(=O)Cc3cnoc3)CC[C@]12/C=N/O

conformer  shape                                                                                             ΔE (kJ/mol)
1          C1-N2-C3-C4 -67°; C7-N8-C9-O10 9°; N8-C9-C11-C12 74°; C9-C11-C12-C13 45°; C18-C19-C20-N21 -7°     0.0
2          C1-N2-C3-C4 -65°; C7-N8-C9-O10 -166°; N8-C9-C11-C12 64°; C9-C11-C12-C13 41°; C18-C19-C20-N21 5°   8.7
3          C1-N2-C3-C4 -164°; C7-N8-C9-O10 -167°; N8-C9-C11-C12 65°; C9-C11-C12-C13 38°; C18-C19-C20-N21 3°  10.3
4          C1-N2-C3-C4 -68°; C7-N8-C9-O10 9°; N8-C9-C11-C12 -175°; C9-C11-C12-C13 -49°; C18-C19-C20-N21 -8°  10.5

CN[C@@H]1CS[C@@H]2CN(C(=O)Cc3cnoc3)CC[C@]12/C=N\O

conformer  shape                                                                                                                               ΔE (kJ/mol)
1          C1-N2-C3-C4 -66°; C7-N8-C9-O10 9°; N8-C9-C11-C12 73°; C9-C11-C12-C13 45°; C18-C19-C20-N21 -8°                                       0.0
2          C1-N2-C3-C4 -72°; C7-N8-C9-O10 4°; N8-C9-C11-C12 76°; C9-C11-C12-C13 -155°; C18-C19-C20-N21 -43°; hydrogen bond N2-H···O22 2.20 Å   0.2
3          C1-N2-C3-C4 -65°; C7-N8-C9-O10 -168°; N8-C9-C11-C12 68°; C9-C11-C12-C13 44°; C18-C19-C20-N21 180°                                   0.4
4          C1-N2-C3-C4 -174°; C7-N8-C9-O10 -166°; N8-C9-C11-C12 64°; C9-C11-C12-C13 -161°; C18-C19-C20-N21 180°                                2.1
5          C1-N2-C3-C4 -72°; C7-N8-C9-O10 -167°; N8-C9-C11-C12 64°; C9-C11-C12-C13 37°; C18-C19-C20-N21 -44°; hydrogen bond N2-H···O22 2.18 Å  4.5

CN[C@@H]1CSC[C@@H](NC[C@@]23CCC[C@@H]2N3)[C@@H]1N(C)C

conformer  shape                                                                                                                                                                                        ΔE (kJ/mol)
1          C1-N2-C3-C4 -56°; C6-C7-N8-C9 -85°; C7-N8-C9-C10 -165°; N8-C9-C10-C11 73°; C7-C16-N17-C18 166°; N2 on C3 axial; N8 on C7 equatorial; N17 on C16 equatorial; hydrogen bond N8-H···N17 2.16 Å  0.0
2          C1-N2-C3-C4 -162°; C6-C7-N8-C9 -55°; C7-N8-C9-C10 -165°; N8-C9-C10-C11 -177°; C7-C16-N17-C18 80°; N2 on C3 equatorial; N8 on C7 axial; N17 on C16 axial; hydrogen bond N8-H···N15 2.25 Å     7.1
3          C1-N2-C3-C4 54°; C6-C7-N8-C9 -84°; C7-N8-C9-C10 -169°; N8-C9-C10-C11 72°; C7-C16-N17-C18 170°; N2 on C3 axial; N8 on C7 equatorial; N17 on C16 equatorial; hydrogen bond N8-H···N17 2.16 Å   11.4
4          C1-N2-C3-C4 -83°; C6-C7-N8-C9 -179°; C7-N8-C9-C10 170°; N8-C9-C10-C11 -60°; C7-C16-N17-C18 155°                                                                                              21.1
5          C1-N2-C3-C4 -63°; C6-C7-N8-C9 -97°; C7-N8-C9-C10 73°; N8-C9-C10-C11 59°; C7-C16-N17-C18 169°; hydrogen bond N8-H···N17 2.10 Å                                                                23.3